Computed bond dissociation enthalpies (gas phase, 298.15 K, some bonds left out, from a machine-learned potential, ±0.02 eV):

ClC12CCCCC1CCNC2:

| bond | radicals formed | bond dissociation enthalpy (eV) |
| --- | --- | --- |
| C-Cl | [Cl] (chlorine atom) + C1CCC2CCNC[C]2C1 | 3.795 |
| C-H | ClC12[CH]CCCC1CCNC2 + [H] (hydrogen atom) | 4.265 |
| C-H | ClC12C[CH]CCC1CCNC2 + [H] (hydrogen atom) | 4.318 |
| C-H | ClC12CC[CH]CC1CCNC2 + [H] (hydrogen atom) | 4.284 |
| C-H | ClC12CCC[CH]C1CCNC2 + [H] (hydrogen atom) | 4.326 |
| C-H | ClC12CCCC[C]1CCNC2 + [H] (hydrogen atom) | 4.122 |
| C-H | ClC12CCCCC1[CH]CNC2 + [H] (hydrogen atom) | 4.348 |
| C-H | ClC12CCCCC1C[CH]NC2 + [H] (hydrogen atom) | 4.056 |
| N-H | ClC12CCCCC1CC[N]C2 + [H] (hydrogen atom) | 4.235 |
| C-H | ClC12[CH]NCCC1CCCC2 + [H] (hydrogen atom) | 3.925 |

ClC12CCCCC1NCC2:

| bond | radicals formed | bond dissociation enthalpy (eV) |
| --- | --- | --- |
| C-Cl | [Cl] (chlorine atom) + C1CCC2NCC[C]2C1 | 3.678 |
| C-H | ClC12[CH]CCCC1NCC2 + [H] (hydrogen atom) | 4.286 |
| C-H | ClC12C[CH]CCC1NCC2 + [H] (hydrogen atom) | 4.293 |
| C-H | ClC12CC[CH]CC1NCC2 + [H] (hydrogen atom) | 4.306 |
| C-H | ClC12CCC[CH]C1NCC2 + [H] (hydrogen atom) | 4.291 |
| N-H | ClC12CCCCC1[N]CC2 + [H] (hydrogen atom) | 4.014 |
| C-H | ClC12C[CH]NC1CCCC2 + [H] (hydrogen atom) | 3.957 |
| C-H | ClC12[CH]CNC1CCCC2 + [H] (hydrogen atom) | 4.172 |

ClC1CCC2CSCC2C1:

| bond | radicals formed | bond dissociation enthalpy (eV) |
| --- | --- | --- |
| C-Cl | [Cl] (chlorine atom) + [CH]1CCC2CSCC2C1 | 3.715 |
| C-H | Cl[C]1CCC2CSCC2C1 + [H] (hydrogen atom) | 4.183 |
| C-H | ClC1[CH]CC2CSCC2C1 + [H] (hydrogen atom) | 4.258 |
| C-H | ClC1C[CH]C2CSCC2C1 + [H] (hydrogen atom) | 4.315 |
| C-H | ClC1CC[C]2CSCC2C1 + [H] (hydrogen atom) | 4.208 |
| C-H | ClC1CCC2[CH]SCC2C1 + [H] (hydrogen atom) | 3.993 |
| C-H | ClC1CCC2CS[CH]C2C1 + [H] (hydrogen atom) | 3.996 |
| C-H | ClC1CCC2CSC[C]2C1 + [H] (hydrogen atom) | 4.200 |
| C-H | ClC1[CH]C2CSCC2CC1 + [H] (hydrogen atom) | 4.289 |